Bond lengths and angles, calculated (isolated molecules, atoms numbered as in the SMILES, hydrogens last)

CN(C)/C=C\[S@](C)=O

bond	length (Å)
C1-N2	1.446
N2-C3	1.450
N2-C4	1.360
C4=C5	1.354
C5-S6	1.759
S6-C7	1.797
S6=O8	1.485
C1-H9	1.094
C1-H10	1.087
C1-H11	1.088
C3-H12	1.087
C3-H13	1.088
C3-H14	1.094
C4-H15	1.084
C5-H16	1.083
C7-H17	1.089
C7-H18	1.088
C7-H19	1.087

angle	value (degrees)
C1-N2-C3	115.6
C1-N2-C4	121.2
C3-N2-C4	117.6
N2-C4-C5	132.2
C4-C5-S6	129.1
C5-S6-C7	95.8
C5-S6-O8	107.7
C7-S6-O8	105.3

CN(C)/C=C\[N+](=O)[O-]

bond	length (Å)
C1-N2	1.448
N2-C3	1.448
N2-C4	1.342
C4=C5	1.359
C5-N6	1.422
N6=O7	1.233
N6-O8	1.230
C1-H9	1.090
C1-H10	1.091
C1-H11	1.087
C3-H12	1.090
C3-H13	1.088
C3-H14	1.086
C4-H15	1.084
C5-H16	1.074

angle	value (degrees)
C1-N2-C3	116.5
C1-N2-C4	119.5
C3-N2-C4	124.0
N2-C4-C5	132.2
C4-C5-N6	126.6
C5-N6-O7	119.2
C5-N6-O8	116.9
O7-N6-O8	123.8

CN(C)/C=C\c1ccc(Cl)cc1

bond	length (Å)
C1-N2	1.452
N2-C3	1.457
N2-C4	1.398
C4=C5	1.347
C5-C6	1.464
C6:C7	1.400
C7:C8	1.388
C8:C9	1.388
C9-Cl10	1.732
C9:C11	1.389
C11:C12	1.388
C12:C6	1.401
C1-H13	1.087
C1-H14	1.088
C1-H15	1.098
C3-H16	1.097
C3-H17	1.085
C3-H18	1.089
C4-H19	1.086
C5-H20	1.083
C7-H21	1.082
C8-H22	1.080
C11-H23	1.080
C12-H24	1.081

angle	value (degrees)
C1-N2-C3	111.2
C1-N2-C4	113.2
C3-N2-C4	115.8
N2-C4-C5	128.1
C4-C5-C6	129.5
C5-C6-C7	119.1
C5-C6-C12	122.9
C7-C6-C12	117.9
C6-C7-C8	121.6
C7-C8-C9	119.1
C8-C9-Cl10	119.5
C8-C9-C11	120.8
Cl10-C9-C11	119.6
C9-C11-C12	119.5

CN(C)/C=C/c1ccco1

bond	length (Å)
C1-N2	1.449
N2-C3	1.443
N2-C4	1.378
C4=C5	1.348
C5-C6	1.443
C6:C7	1.364
C7:C8	1.431
C8:C9	1.353
C9:O10	1.363
O10:C6	1.365
C1-H11	1.088
C1-H12	1.097
C1-H13	1.088
C3-H14	1.088
C3-H15	1.087
C3-H16	1.098
C4-H17	1.083
C5-H18	1.080
C7-H19	1.075
C8-H20	1.075
C9-H21	1.074

angle	value (degrees)
C1-N2-C3	114.5
C1-N2-C4	115.7
C3-N2-C4	117.2
N2-C4-C5	126.7
C4-C5-C6	122.7
C5-C6-C7	132.1
C5-C6-O10	118.2
C7-C6-O10	109.7
C6-C7-C8	106.6
C7-C8-C9	106.1
C8-C9-O10	110.6
C9-O10-C6	107.1

CN(C)CN(C)/C=C\[C@H]1CO1

bond	length (Å)
C1-N2	1.452
N2-C3	1.451
N2-C4	1.454
C4-N5	1.435
N5-C6	1.446
N5-C7	1.370
C7=C8	1.350
C8-C9	1.474
C9-C10	1.461
C10-O11	1.427
O11-C9	1.452
C1-H12	1.102
C1-H13	1.088
C1-H14	1.088
C3-H15	1.089
C3-H16	1.088
C3-H17	1.101
C4-H18	1.093
C4-H19	1.101
C6-H20	1.092
C6-H21	1.088
C6-H22	1.089
C7-H23	1.084
C8-H24	1.081
C9-H25	1.082
C10-H26	1.083
C10-H27	1.084

angle	value (degrees)
C1-N2-C3	110.6
C1-N2-C4	111.3
C3-N2-C4	110.0
N2-C4-N5	112.9
C4-N5-C6	116.2
C4-N5-C7	119.5
C6-N5-C7	122.5
N5-C7-C8	130.9
C7-C8-C9	128.1
C8-C9-C10	120.9
C8-C9-O11	117.8
C10-C9-O11	58.7
C9-C10-O11	60.3
C10-O11-C9	61.0

CN(C)CN(C)/C=C/C=O

bond	length (Å)
C1-N2	1.453
N2-C3	1.452
N2-C4	1.449
C4-N5	1.439
N5-C6	1.447
N5-C7	1.350
C7=C8	1.357
C8-C9	1.445
C9=O10	1.217
C1-H11	1.088
C1-H12	1.101
C1-H13	1.088
C3-H14	1.088
C3-H15	1.101
C3-H16	1.089
C4-H17	1.101
C4-H18	1.092
C6-H19	1.092
C6-H20	1.090
C6-H21	1.086
C7-H22	1.085
C8-H23	1.080
C9-H24	1.109

angle	value (degrees)
C1-N2-C3	110.7
C1-N2-C4	111.3
C3-N2-C4	110.1
N2-C4-N5	112.2
C4-N5-C6	118.0
C4-N5-C7	121.0
C6-N5-C7	119.6
N5-C7-C8	127.0
C7-C8-C9	118.4
C8-C9-O10	125.4